**Electron affinities of radicals (calculated, isolated molecules, 298.15 K, ±3 kJ/mol)**

{"radical": "[CH2]C(=O)NC(N)c1ccccc1S", "anion": "[CH2-]C(=O)NC(N)c1ccccc1S", "electron_affinity_kj_per_mol": 182.8}
{"radical": "[CH2]C(=O)NC(Nc1cccnc1)c1cn[nH]n1", "anion": "[CH2-]C(=O)NC(Nc1cccnc1)c1cn[nH]n1", "electron_affinity_kj_per_mol": 215.4}
{"radical": "[CH2]C(=O)NC(O)Nc1ccc2n[nH]nc2c1", "anion": "[CH2-]C(=O)NC(O)Nc1ccc2n[nH]nc2c1", "electron_affinity_kj_per_mol": 217.1}
{"radical": "CC(=O)NC([N]c1cccnc1)c1cn[nH]n1", "anion": "CC(=O)NC([N-]c1cccnc1)c1cn[nH]n1", "electron_affinity_kj_per_mol": 233.2}
{"radical": "CC(=O)NC(O)[N]c1ccc2n[nH]nc2c1", "anion": "CC(=O)NC(O)[N-]c1ccc2n[nH]nc2c1", "electron_affinity_kj_per_mol": 234.8}
{"radical": "CC(=O)NC(N)c1ccccc1[S]", "anion": "CC(=O)NC(N)c1ccccc1[S-]", "electron_affinity_kj_per_mol": 290.8}
{"radical": "CC(=O)[N]C(N)c1ccccc1S", "anion": "CC(=O)[N-]C(N)c1ccccc1S", "electron_affinity_kj_per_mol": 302.3}
{"radical": "CC(=O)NC(O)Nc1ccc2c(c1)=N[N]N=2", "anion": "CC(=O)NC(O)Nc1ccc2n[n-]nc2c1", "electron_affinity_kj_per_mol": 323.7}
{"radical": "CC(=O)NC([O])Nc1ccc2n[nH]nc2c1", "anion": "CC(=O)NC([O-])Nc1ccc2n[nH]nc2c1", "electron_affinity_kj_per_mol": 330.1}
{"radical": "CC(=O)[N]C(Nc1cccnc1)c1cn[nH]n1", "anion": "CC(=O)[N-]C(Nc1cccnc1)c1cn[nH]n1", "electron_affinity_kj_per_mol": 344.7}
{"radical": "CC(=O)[N]C(O)Nc1ccc2n[nH]nc2c1", "anion": "CC(=O)[N-]C(O)Nc1ccc2n[nH]nc2c1", "electron_affinity_kj_per_mol": 356.1}
{"radical": "CC(=O)NC(Nc1cccnc1)C1=N[N]N=C1", "anion": "CC(=O)NC(Nc1cccnc1)c1cn[n-]n1", "electron_affinity_kj_per_mol": 395.0}